# Tautomers (computed, isolated molecules, 298.15 K, ±1.4 to 3 kJ/mol)

tautomer A,tautomer B,ΔH (A to B) (kJ/mol),ΔG (A to B) (kJ/mol)
CC(=O)N=C1N=C2C=CC(C(C)=O)C=C2N1,CC(=O)Nc1nc2ccc(C(C)=O)cc2[nH]1,-163,-161
C=C(O)c1ccc2nc(N=C(C)O)[nH]c2c1,CC(=O)Nc1nc2ccc(C(C)=O)cc2[nH]1,-72,-77
CC(=O)Nc1nc2cc(C(C)=O)ccc2[nH]1,CC(=O)Nc1nc2ccc(C(C)=O)cc2[nH]1,-1,-1
CC(=O)c1ccc2nc(N=C(C)O)[nH]c2c1,CC(=O)Nc1nc2ccc(C(C)=O)cc2[nH]1,-18,-21
C=C(N)C(C)(C)C,CC(=N)C(C)(C)C,-19,-20
CC(O)=Nc1ccc2[nH]c(Br)nc2c1,CC(=O)Nc1ccc2nc(Br)[nH]c2c1,-46,-48
CC(O)=Nc1ccc2nc(Br)[nH]c2c1,CC(=O)Nc1ccc2nc(Br)[nH]c2c1,-45,-48
C=C(O)Nc1ccc2[nH]c(Br)nc2c1,CC(=O)Nc1ccc2nc(Br)[nH]c2c1,-106,-109
C=C(O)Nc1ccc2nc(Br)[nH]c2c1,CC(=O)Nc1ccc2nc(Br)[nH]c2c1,-105,-107